**Giraffe cut from copper chloride, Cu23Cl23, computed**

Root-mean-square spreads of the atoms along three axes (Å): as cut 6.2 × 3.9 × 1.6, relaxed 4.1 × 2.6 × 1.8

Energy released: 28.7 eV, ±2%